Computed reaction enthalpies from bond strengths (isolated molecules, 298.15 K, bond dissociation enthalpies in kcal/mol, ±0.5 kcal/mol):

Cc1cnccc1O + [H][H] → Oc1ccncc1 + C; broken C-C in Cc1cnccc1O 105.1, H-H in [H][H] 104.1; formed C-H in Oc1ccncc1 113.8, C-H in C 104.7; ΔH 209.2 - 218.5 = -9.3 kcal/mol